Bond lengths and angles (computed, isolated molecules, atoms numbered as in the SMILES, hydrogens last):

CC#C[C@@H](N)C[C@H]1CO1

| bond | length (Å) |
| --- | --- |
| C1-C2 | 1.460 |
| C2#C3 | 1.208 |
| C3-C4 | 1.475 |
| C4-N5 | 1.463 |
| C4-C6 | 1.532 |
| C6-C7 | 1.500 |
| C7-C8 | 1.460 |
| C8-O9 | 1.430 |
| O9-C7 | 1.437 |
| C1-H10 | 1.089 |
| C1-H11 | 1.088 |
| C1-H12 | 1.088 |
| C4-H13 | 1.092 |
| N5-H14 | 1.013 |
| N5-H15 | 1.011 |
| C6-H16 | 1.091 |
| C6-H17 | 1.090 |
| C7-H18 | 1.084 |
| C8-H19 | 1.083 |
| C8-H20 | 1.082 |

| angle | value (degrees) |
| --- | --- |
| C1-C2-C3 | 179.9 |
| C2-C3-C4 | 178.9 |
| C3-C4-N5 | 114.3 |
| C3-C4-C6 | 110.8 |
| N5-C4-C6 | 109.2 |
| C4-C6-C7 | 113.1 |
| C6-C7-C8 | 121.7 |
| C6-C7-O9 | 116.5 |
| C8-C7-O9 | 59.1 |
| C7-C8-O9 | 59.6 |
| C8-O9-C7 | 61.2 |

CC#C[C@@H](N)Cc1ccc(F)cc1

| bond | length (Å) |
| --- | --- |
| C1-C2 | 1.460 |
| C2#C3 | 1.208 |
| C3-C4 | 1.473 |
| C4-N5 | 1.463 |
| C4-C6 | 1.538 |
| C6-C7 | 1.503 |
| C7:C8 | 1.396 |
| C8:C9 | 1.390 |
| C9:C10 | 1.383 |
| C10-F11 | 1.345 |
| C10:C12 | 1.382 |
| C12:C13 | 1.391 |
| C13:C7 | 1.395 |
| C1-H14 | 1.088 |
| C1-H15 | 1.089 |
| C1-H16 | 1.088 |
| C4-H17 | 1.091 |
| N5-H18 | 1.014 |
| N5-H19 | 1.012 |
| C6-H20 | 1.090 |
| C6-H21 | 1.090 |
| C8-H22 | 1.081 |
| C9-H23 | 1.080 |
| C12-H24 | 1.080 |
| C13-H25 | 1.082 |

| angle | value (degrees) |
| --- | --- |
| C1-C2-C3 | 179.9 |
| C2-C3-C4 | 178.4 |
| C3-C4-N5 | 113.8 |
| C3-C4-C6 | 111.4 |
| N5-C4-C6 | 109.4 |
| C4-C6-C7 | 113.2 |
| C6-C7-C8 | 120.9 |
| C6-C7-C13 | 120.6 |
| C8-C7-C13 | 118.5 |
| C7-C8-C9 | 121.2 |
| C8-C9-C10 | 118.5 |
| C9-C10-F11 | 118.8 |
| C9-C10-C12 | 122.2 |
| F11-C10-C12 | 118.9 |